Conformers, calculated (gas phase, atoms numbered as in the SMILES, hydrogens last, from a machine-learned potential, ±0.004 eV)

CS(=O)(=O)CNCC1CC1

| conformer | shape | relative energy (eV) |
| --- | --- | --- |
| 1 | C1-S2-C5-N6 65°; S2-C5-N6-C7 178°; C5-N6-C7-C8 69°; N6-C7-C8-C9 -92° | 0.000 |
| 2 | C1-S2-C5-N6 -160°; S2-C5-N6-C7 -67°; C5-N6-C7-C8 180°; N6-C7-C8-C9 -153° | 0.001 |
| 3 | C1-S2-C5-N6 -63°; S2-C5-N6-C7 175°; C5-N6-C7-C8 58°; N6-C7-C8-C9 -159° | 0.007 |
| 4 | C1-S2-C5-N6 -63°; S2-C5-N6-C7 176°; C5-N6-C7-C8 64°; N6-C7-C8-C9 79° | 0.008 |
| 5 | C1-S2-C5-N6 -91°; S2-C5-N6-C7 67°; C5-N6-C7-C8 175°; N6-C7-C8-C9 83° | 0.009 |

CS(=O)(=O)CNCC=O

| conformer | shape | relative energy (eV) |
| --- | --- | --- |
| 1 | C1-S2-C5-N6 64°; S2-C5-N6-C7 59°; C5-N6-C7-C8 -101°; N6-C7-C8-O9 -12° | 0.000 |
| 2 | C1-S2-C5-N6 -60°; S2-C5-N6-C7 -87°; C5-N6-C7-C8 -72°; N6-C7-C8-O9 -4° | 0.039 |
| 3 | C1-S2-C5-N6 -62°; S2-C5-N6-C7 -82°; C5-N6-C7-C8 -151°; N6-C7-C8-O9 9° | 0.048 |
| 4 | C1-S2-C5-N6 66°; S2-C5-N6-C7 -174°; C5-N6-C7-C8 73°; N6-C7-C8-O9 -4° | 0.099 |
| 5 | C1-S2-C5-N6 166°; S2-C5-N6-C7 68°; C5-N6-C7-C8 -166°; N6-C7-C8-O9 10° | 0.113 |

CS(=O)(=O)CNCCO

| conformer | shape | relative energy (eV) |
| --- | --- | --- |
| 1 | C1-S2-C5-N6 -55°; S2-C5-N6-C7 -116°; C5-N6-C7-C8 78°; N6-C7-C8-O9 -71°; C7-C8-O9-H20 91°; hydrogen bond O9-H···O3 1.88 Å | 0.000 |
| 2 | C1-S2-C5-N6 164°; S2-C5-N6-C7 68°; C5-N6-C7-C8 162°; N6-C7-C8-O9 -58°; C7-C8-O9-H20 44°; hydrogen bond O9-H···N6 2.28 Å | 0.022 |
| 3 | C1-S2-C5-N6 66°; S2-C5-N6-C7 179°; C5-N6-C7-C8 170°; N6-C7-C8-O9 -59°; C7-C8-O9-H20 45° | 0.023 |
| 4 | C1-S2-C5-N6 -88°; S2-C5-N6-C7 70°; C5-N6-C7-C8 161°; N6-C7-C8-O9 -59°; C7-C8-O9-H20 46° | 0.027 |
| 5 | C1-S2-C5-N6 -67°; S2-C5-N6-C7 -178°; C5-N6-C7-C8 -80°; N6-C7-C8-O9 -55°; C7-C8-O9-H20 36°; hydrogen bond O9-H···N6 2.23 Å | 0.030 |

CSCNCBr

| conformer | shape | relative energy (eV) |
| --- | --- | --- |
| 1 | C1-S2-C3-N4 66°; S2-C3-N4-C5 68°; C3-N4-C5-Br6 63° | 0.000 |
| 2 | C1-S2-C3-N4 -67°; S2-C3-N4-C5 175°; C3-N4-C5-Br6 63° | 0.012 |
| 3 | C1-S2-C3-N4 104°; S2-C3-N4-C5 -63°; C3-N4-C5-Br6 -63° | 0.060 |
| 4 | C1-S2-C3-N4 79°; S2-C3-N4-C5 -143°; C3-N4-C5-Br6 65° | 0.075 |
| 5 | C1-S2-C3-N4 -158°; S2-C3-N4-C5 -168°; C3-N4-C5-Br6 -62° | 0.108 |

CSCNCC(C)=O

| conformer | shape | relative energy (eV) |
| --- | --- | --- |
| 1 | C1-S2-C3-N4 -62°; S2-C3-N4-C5 -57°; C3-N4-C5-C6 146°; N4-C5-C6-C7 165°; hydrogen bond N4-H···O8 2.16 Å | 0.000 |
| 2 | C1-S2-C3-N4 63°; S2-C3-N4-C5 74°; C3-N4-C5-C6 73°; N4-C5-C6-C7 -172° | 0.052 |
| 3 | C1-S2-C3-N4 65°; S2-C3-N4-C5 -179°; C3-N4-C5-C6 -71°; N4-C5-C6-C7 171° | 0.094 |
| 4 | C1-S2-C3-N4 65°; S2-C3-N4-C5 178°; C3-N4-C5-C6 -160°; N4-C5-C6-C7 -163° | 0.113 |
| 5 | C1-S2-C3-N4 165°; S2-C3-N4-C5 -56°; C3-N4-C5-C6 92°; N4-C5-C6-C7 -162° | 0.115 |

CSCNCC(F)(F)F

| conformer | shape | relative energy (eV) |
| --- | --- | --- |
| 1 | C1-S2-C3-N4 65°; S2-C3-N4-C5 57°; C3-N4-C5-C6 174°; N4-C5-C6-F7 56° | 0.000 |
| 2 | C1-S2-C3-N4 65°; S2-C3-N4-C5 59°; C3-N4-C5-C6 94°; N4-C5-C6-F7 -58° | 0.017 |
| 3 | C1-S2-C3-N4 64°; S2-C3-N4-C5 68°; C3-N4-C5-C6 74°; N4-C5-C6-F7 55° | 0.021 |
| 4 | C1-S2-C3-N4 62°; S2-C3-N4-C5 72°; C3-N4-C5-C6 -169°; N4-C5-C6-F7 -57° | 0.025 |
| 5 | C1-S2-C3-N4 64°; S2-C3-N4-C5 -170°; C3-N4-C5-C6 -67°; N4-C5-C6-F7 -53° | 0.029 |